Vibrations, calculated (gas phase, harmonic)

C/N=C(\C)S(C)(=O)=O, C4H9NO2S:

Vibrational wavenumbers, cm⁻¹: 21, 52, 64, 148, 185, 200, 280, 304, 317, 356, 361, 513, 543, 544, 693, 793, 949, 972, 979, 1026, 1069, 1107, 1147, 1170, 1221, 1353, 1364, 1404, 1436, 1450, 1458, 1478, 1485, 1497, 1519, 1720, 3029, 3050, 3072, 3098, 3127, 3146, 3153, 3177, 3200
Zero-point energy: 84.7 kcal/mol
Entropy at 298.15 K (vibrations below 60 cm^-1 counted as 60): 415.5 J/(mol K)
Rotational constants (GHz): 2.871, 1.332, 1.129

C/N=C(/C)[N+](=O)[O-], C3H6N2O2:

Vibrational wavenumbers, cm⁻¹: 28, 107, 159, 220, 239, 291, 302, 472, 560, 634, 738, 852, 942, 1066, 1103, 1135, 1150, 1214, 1395, 1412, 1450, 1484, 1486, 1489, 1521, 1596, 1784, 3038, 3057, 3120, 3130, 3140, 3176
Zero-point energy: 62.2 kcal/mol
Entropy at 298.15 K (vibrations below 60 cm^-1 counted as 60): 362.8 J/(mol K)
Rotational constants (GHz): 3.325, 2.728, 1.865

C/N=C(/C)c1ccc(C(F)(F)F)cc1, C10H10F3N:

Vibrational wavenumbers, cm⁻¹: 2, 44, 57, 116, 147, 158, 165, 228, 234, 268, 290, 355, 401, 409, 424, 494, 542, 579, 586, 605, 627, 650, 724, 764, 799, 858, 861, 941, 979, 994, 1037, 1045, 1077, 1090, 1104, 1128, 1132, 1179, 1181, 1206, 1208, 1302, 1323, 1342, 1359, 1407, 1436, 1441, 1480, 1488, 1493, 1512, 1555, 1620, 1666, 1711, 3022, 3037, 3097, 3100, 3115, 3156, 3190, 3191, 3212, 3214
Zero-point energy: 114.6 kcal/mol
Entropy at 298.15 K (vibrations below 60 cm^-1 counted as 60): 478.9 J/(mol K)
Rotational constants (GHz): 1.670, 0.326, 0.306

C/N=C(\C)c1ccc(C(F)(F)F)cc1, C10H10F3N:

Vibrational wavenumbers, cm⁻¹: 7, 22, 60, 107, 123, 152, 168, 219, 248, 265, 350, 380, 397, 412, 451, 466, 488, 560, 586, 610, 642, 651, 736, 756, 800, 853, 868, 932, 978, 1007, 1034, 1038, 1066, 1090, 1098, 1111, 1130, 1164, 1177, 1204, 1208, 1320, 1334, 1338, 1362, 1405, 1433, 1441, 1482, 1492, 1508, 1526, 1555, 1624, 1666, 1698, 3018, 3048, 3085, 3111, 3133, 3168, 3200, 3203, 3219, 3222
Zero-point energy: 114.7 kcal/mol
Entropy at 298.15 K (vibrations below 60 cm^-1 counted as 60): 480.0 J/(mol K)
Rotational constants (GHz): 2.040, 0.294, 0.270